## Calculated electron affinities of radicals (isolated molecules, 298.15 K, ±2 kJ/mol)

radical: anion; electron affinity (kJ/mol)
CN(C)C1=CC(C(N)=O)=N[N]1: CN(C)c1cc(C(N)=O)n[n-]1; 248